Effects of one substituent (computed, isolated molecules, 298.15 K, machine-learned potential, ±3 kJ/mol)

Bond dissociation enthalpy:

| substituent | molecule | product | bond dissociation enthalpy (kJ/mol) |
| --- | --- | --- | --- |
| H | O=[N+]([O-])CNS(=O)(=O)c1ccccc1 | O=[N+]([O-])C[N]S(=O)(=O)c1ccccc1 + [H] | 447.8 |
| acetamido | CC(=O)Nc1cccc(S(=O)(=O)NC[N+](=O)[O-])c1 | CC(=O)Nc1cccc(S(=O)(=O)[N]C[N+](=O)[O-])c1 + [H] | 448.4 |
| ethynyl | C#Cc1cccc(S(=O)(=O)NC[N+](=O)[O-])c1 | C#Cc1cccc(S(=O)(=O)[N]C[N+](=O)[O-])c1 + [H] | 448.5 |
| methyl | Cc1cccc(S(=O)(=O)NC[N+](=O)[O-])c1 | Cc1cccc(S(=O)(=O)[N]C[N+](=O)[O-])c1 + [H] | 449.0 |
| acetoxy | CC(=O)Oc1cccc(S(=O)(=O)NC[N+](=O)[O-])c1 | CC(=O)Oc1cccc(S(=O)(=O)[N]C[N+](=O)[O-])c1 + [H] | 449.0 |
| carboxy | O=C(O)c1cccc(S(=O)(=O)NC[N+](=O)[O-])c1 | O=C(O)c1cccc(S(=O)(=O)[N]C[N+](=O)[O-])c1 + [H] | 449.2 |
| vinyl | C=Cc1cccc(S(=O)(=O)NC[N+](=O)[O-])c1 | C=Cc1cccc(S(=O)(=O)[N]C[N+](=O)[O-])c1 + [H] | 449.2 |
| methoxycarbonyl | COC(=O)c1cccc(S(=O)(=O)NC[N+](=O)[O-])c1 | COC(=O)c1cccc(S(=O)(=O)[N]C[N+](=O)[O-])c1 + [H] | 449.3 |
| chloro | O=[N+]([O-])CNS(=O)(=O)c1cccc(Cl)c1 | O=[N+]([O-])C[N]S(=O)(=O)c1cccc(Cl)c1 + [H] | 449.3 |
| formyl | O=Cc1cccc(S(=O)(=O)NC[N+](=O)[O-])c1 | O=Cc1cccc(S(=O)(=O)[N]C[N+](=O)[O-])c1 + [H] | 449.3 |
| fluoro | O=[N+]([O-])CNS(=O)(=O)c1cccc(F)c1 | O=[N+]([O-])C[N]S(=O)(=O)c1cccc(F)c1 + [H] | 449.4 |
| bromo | O=[N+]([O-])CNS(=O)(=O)c1cccc(Br)c1 | O=[N+]([O-])C[N]S(=O)(=O)c1cccc(Br)c1 + [H] | 449.4 |
| mercapto | O=[N+]([O-])CNS(=O)(=O)c1cccc(S)c1 | O=[N+]([O-])C[N]S(=O)(=O)c1cccc(S)c1 + [H] | 449.5 |
| amino | Nc1cccc(S(=O)(=O)NC[N+](=O)[O-])c1 | Nc1cccc(S(=O)(=O)[N]C[N+](=O)[O-])c1 + [H] | 449.6 |
| trifluoromethyl | O=[N+]([O-])CNS(=O)(=O)c1cccc(C(F)(F)F)c1 | O=[N+]([O-])C[N]S(=O)(=O)c1cccc(C(F)(F)F)c1 + [H] | 449.7 |
| hydroxy | O=[N+]([O-])CNS(=O)(=O)c1cccc(O)c1 | O=[N+]([O-])C[N]S(=O)(=O)c1cccc(O)c1 + [H] | 450.2 |
| isopropyl | CC(C)c1cccc(S(=O)(=O)NC[N+](=O)[O-])c1 | CC(C)c1cccc(S(=O)(=O)[N]C[N+](=O)[O-])c1 + [H] | 450.3 |
| cyano | N#Cc1cccc(S(=O)(=O)NC[N+](=O)[O-])c1 | N#Cc1cccc(S(=O)(=O)[N]C[N+](=O)[O-])c1 + [H] | 450.4 |
| ethyl | CCc1cccc(S(=O)(=O)NC[N+](=O)[O-])c1 | CCc1cccc(S(=O)(=O)[N]C[N+](=O)[O-])c1 + [H] | 450.5 |
| nitro | O=[N+]([O-])CNS(=O)(=O)c1cccc([N+](=O)[O-])c1 | O=[N+]([O-])C[N]S(=O)(=O)c1cccc([N+](=O)[O-])c1 + [H] | 450.8 |
| acetyl | CC(=O)c1cccc(S(=O)(=O)NC[N+](=O)[O-])c1 | CC(=O)c1cccc(S(=O)(=O)[N]C[N+](=O)[O-])c1 + [H] | 451.0 |
| aminomethyl | NCc1cccc(S(=O)(=O)NC[N+](=O)[O-])c1 | NCc1cccc(S(=O)(=O)[N]C[N+](=O)[O-])c1 + [H] | 451.2 |
| cyclopropyl | O=[N+]([O-])CNS(=O)(=O)c1cccc(C2CC2)c1 | O=[N+]([O-])C[N]S(=O)(=O)c1cccc(C2CC2)c1 + [H] | 451.5 |
| tert-butyl | CC(C)(C)c1cccc(S(=O)(=O)NC[N+](=O)[O-])c1 | CC(C)(C)c1cccc(S(=O)(=O)[N]C[N+](=O)[O-])c1 + [H] | 451.9 |
| methylsulfonyl | CS(=O)(=O)c1cccc(S(=O)(=O)NC[N+](=O)[O-])c1 | CS(=O)(=O)c1cccc(S(=O)(=O)[N]C[N+](=O)[O-])c1 + [H] | 452.6 |
| methylthio | CSc1cccc(S(=O)(=O)NC[N+](=O)[O-])c1 | CSc1cccc(S(=O)(=O)[N]C[N+](=O)[O-])c1 + [H] | 453.6 |
| hydroxymethyl | O=[N+]([O-])CNS(=O)(=O)c1cccc(CO)c1 | O=[N+]([O-])C[N]S(=O)(=O)c1cccc(CO)c1 + [H] | 455.3 |
| methoxy | COc1cccc(S(=O)(=O)NC[N+](=O)[O-])c1 | COc1cccc(S(=O)(=O)[N]C[N+](=O)[O-])c1 + [H] | 458.8 |
| dimethylamino | CN(C)c1cccc(S(=O)(=O)NC[N+](=O)[O-])c1 | CN(C)c1cccc(S(=O)(=O)[N]C[N+](=O)[O-])c1 + [H] | 460.8 |
| carbamoyl | NC(=O)c1cccc(S(=O)(=O)NC[N+](=O)[O-])c1 | NC(=O)c1cccc(S(=O)(=O)[N]C[N+](=O)[O-])c1 + [H] | 462.1 |

Hydration of the carbonyl group with O:

| substituent | molecule | product | reaction enthalpy (kJ/mol) |
| --- | --- | --- | --- |
| nitro | O=C(C[N+](=O)[O-])c1cccc(S)c1 | O=[N+]([O-])CC(O)(O)c1cccc(S)c1 | -36.0 |
| methylsulfonyl | CS(=O)(=O)CC(=O)c1cccc(S)c1 | CS(=O)(=O)CC(O)(O)c1cccc(S)c1 | -32.8 |
| methoxycarbonyl | COC(=O)CC(=O)c1cccc(S)c1 | COC(=O)CC(O)(O)c1cccc(S)c1 | -32.1 |
| fluoro | O=C(CF)c1cccc(S)c1 | OC(O)(CF)c1cccc(S)c1 | -31.9 |
| mercapto | O=C(CS)c1cccc(S)c1 | OC(O)(CS)c1cccc(S)c1 | -31.2 |
| amino | NCC(=O)c1cccc(S)c1 | NCC(O)(O)c1cccc(S)c1 | -30.6 |
| carboxy | O=C(O)CC(=O)c1cccc(S)c1 | O=C(O)CC(O)(O)c1cccc(S)c1 | -30.5 |
| dimethylamino | CN(C)CC(=O)c1cccc(S)c1 | CN(C)CC(O)(O)c1cccc(S)c1 | -30.1 |
| chloro | O=C(CCl)c1cccc(S)c1 | OC(O)(CCl)c1cccc(S)c1 | -30.1 |
| methoxy | COCC(=O)c1cccc(S)c1 | COCC(O)(O)c1cccc(S)c1 | -28.7 |
| bromo | O=C(CBr)c1cccc(S)c1 | OC(O)(CBr)c1cccc(S)c1 | -27.6 |
| carbamoyl | NC(=O)CC(=O)c1cccc(S)c1 | NC(=O)CC(O)(O)c1cccc(S)c1 | -27.4 |
| cyano | N#CCC(=O)c1cccc(S)c1 | N#CCC(O)(O)c1cccc(S)c1 | -26.7 |
| aminomethyl | NCCC(=O)c1cccc(S)c1 | NCCC(O)(O)c1cccc(S)c1 | -26.2 |
| acetoxy | CC(=O)OCC(=O)c1cccc(S)c1 | CC(=O)OCC(O)(O)c1cccc(S)c1 | -25.4 |
| methylthio | CSCC(=O)c1cccc(S)c1 | CSCC(O)(O)c1cccc(S)c1 | -25.1 |
| acetamido | CC(=O)NCC(=O)c1cccc(S)c1 | CC(=O)NCC(O)(O)c1cccc(S)c1 | -24.4 |
| ethynyl | C#CCC(=O)c1cccc(S)c1 | C#CCC(O)(O)c1cccc(S)c1 | -24.3 |
| vinyl | C=CCC(=O)c1cccc(S)c1 | C=CCC(O)(O)c1cccc(S)c1 | -22.8 |
| phenyl | O=C(Cc1ccccc1)c1cccc(S)c1 | OC(O)(Cc1ccccc1)c1cccc(S)c1 | -21.7 |
| hydroxy | O=C(CO)c1cccc(S)c1 | OCC(O)(O)c1cccc(S)c1 | -20.7 |
| cyclopropyl | O=C(CC1CC1)c1cccc(S)c1 | OC(O)(CC1CC1)c1cccc(S)c1 | -20.2 |
| trifluoromethyl | O=C(CC(F)(F)F)c1cccc(S)c1 | OC(O)(CC(F)(F)F)c1cccc(S)c1 | -19.5 |
| hydroxymethyl | O=C(CCO)c1cccc(S)c1 | OCCC(O)(O)c1cccc(S)c1 | -15.6 |
| benzyl | O=C(CCc1ccccc1)c1cccc(S)c1 | OC(O)(CCc1ccccc1)c1cccc(S)c1 | -14.3 |
| H | CC(=O)c1cccc(S)c1 | CC(O)(O)c1cccc(S)c1 | -13.4 |
| methyl | CCC(=O)c1cccc(S)c1 | CCC(O)(O)c1cccc(S)c1 | -13.3 |
| ethyl | CCCC(=O)c1cccc(S)c1 | CCCC(O)(O)c1cccc(S)c1 | -12.0 |
| isopropyl | CC(C)CC(=O)c1cccc(S)c1 | CC(C)CC(O)(O)c1cccc(S)c1 | -9.2 |
| tert-butyl | CC(C)(C)CC(=O)c1cccc(S)c1 | CC(C)(C)CC(O)(O)c1cccc(S)c1 | -5.7 |

Proton affinity:

| substituent | molecule | product | proton affinity (kJ/mol) |
| --- | --- | --- | --- |
| trifluoromethyl | CN(C)C(NC(=O)c1ccccc1)C(F)(F)F | CN(C)C(NC(=[OH+])c1ccccc1)C(F)(F)F | 889.5 |
| carboxy | CN(C)C(NC(=O)c1ccccc1)C(=O)O | CN(C)C(NC(=[OH+])c1ccccc1)C(=O)O | 903.8 |
| mercapto | CN(C)C(S)NC(=O)c1ccccc1 | CN(C)C(S)NC(=[OH+])c1ccccc1 | 909.8 |
| nitro | CN(C)C(NC(=O)c1ccccc1)[N+](=O)[O-] | CN(C)C(NC(=[OH+])c1ccccc1)[N+](=O)[O-] | 911.5 |
| methylsulfonyl | CN(C)C(NC(=O)c1ccccc1)S(C)(=O)=O | CN(C)C(NC(=[OH+])c1ccccc1)S(C)(=O)=O | 914.3 |
| methylthio | CSC(NC(=O)c1ccccc1)N(C)C | CSC(NC(=[OH+])c1ccccc1)N(C)C | 915.2 |
| cyano | CN(C)C(C#N)NC(=O)c1ccccc1 | CN(C)C(C#N)NC(=[OH+])c1ccccc1 | 915.5 |
| H | CN(C)CNC(=O)c1ccccc1 | CN(C)CNC(=[OH+])c1ccccc1 | 916.7 |
| bromo | CN(C)C(Br)NC(=O)c1ccccc1 | CN(C)C(Br)NC(=[OH+])c1ccccc1 | 924.3 |
| ethyl | CCC(NC(=O)c1ccccc1)N(C)C | CCC(NC(=[OH+])c1ccccc1)N(C)C | 924.5 |
| dimethylamino | CN(C)C(NC(=O)c1ccccc1)N(C)C | CN(C)C(NC(=[OH+])c1ccccc1)N(C)C | 924.8 |
| isopropyl | CC(C)C(NC(=O)c1ccccc1)N(C)C | CC(C)C(NC(=[OH+])c1ccccc1)N(C)C | 926.8 |
| tert-butyl | CN(C)C(NC(=O)c1ccccc1)C(C)(C)C | CN(C)C(NC(=[OH+])c1ccccc1)C(C)(C)C | 928.0 |
| chloro | CN(C)C(Cl)NC(=O)c1ccccc1 | CN(C)C(Cl)NC(=[OH+])c1ccccc1 | 930.4 |
| carbamoyl | CN(C)C(NC(=O)c1ccccc1)C(N)=O | CN(C)C(NC(=[OH+])c1ccccc1)C(N)=O | 933.8 |
| fluoro | CN(C)C(F)NC(=O)c1ccccc1 | CN(C)C(F)NC(=[OH+])c1ccccc1 | 934.2 |
| formyl | CN(C)C(C=O)NC(=O)c1ccccc1 | CN(C)C(C=O)NC(=[OH+])c1ccccc1 | 935.1 |
| methoxy | COC(NC(=O)c1ccccc1)N(C)C | COC(NC(=[OH+])c1ccccc1)N(C)C | 937.1 |
| hydroxymethyl | CN(C)C(CO)NC(=O)c1ccccc1 | CN(C)C(CO)NC(=[OH+])c1ccccc1 | 937.5 |
| acetyl | CC(=O)C(NC(=O)c1ccccc1)N(C)C | CC(=O)C(NC(=[OH+])c1ccccc1)N(C)C | 943.7 |
| hydroxy | CN(C)C(O)NC(=O)c1ccccc1 | CN(C)C(O)NC(=[OH+])c1ccccc1 | 944.9 |
| amino | CN(C)C(N)NC(=O)c1ccccc1 | CN(C)C(N)NC(=[OH+])c1ccccc1 | 953.3 |
| acetoxy | CC(=O)OC(NC(=O)c1ccccc1)N(C)C | CC(=O)OC(NC(=[OH+])c1ccccc1)N(C)C | 957.7 |
| acetamido | CC(=O)NC(NC(=O)c1ccccc1)N(C)C | CC(=O)NC(NC(=[OH+])c1ccccc1)N(C)C | 959.7 |
| methoxycarbonyl | COC(=O)C(NC(=O)c1ccccc1)N(C)C | COC(=O)C(NC(=[OH+])c1ccccc1)N(C)C | 961.5 |
| aminomethyl | CN(C)C(CN)NC(=O)c1ccccc1 | CN(C)C(CN)NC(=[OH+])c1ccccc1 | 975.5 |